## Vibrations, computed (isolated molecules, harmonic)

### Cc1cc2cccc(Br)c2[nH]1, C9H8BrN

Frequencies (harmonic, cm-1): 113, 128, 128, 145, 264, 284, 306, 308, 416, 482, 507, 521, 576, 616, 641, 706, 745, 770, 807, 868, 899, 932, 971, 996, 1016, 1066, 1068, 1157, 1171, 1216, 1236, 1320, 1347, 1369, 1424, 1432, 1473, 1491, 1508, 1531, 1596, 1629, 1669, 3038, 3100, 3144, 3187, 3201, 3213, 3250, 3669
Zero-point energy: 92.4 kcal/mol
Entropy at 298.15 K (vibrations below 60 cm^-1 counted as 60): 407.7 J/(mol K)
Rotational constants (GHz): 1.198, 0.617, 0.408

### C=C[C@@H]1[C@@H](C(=O)n2ccnc2)CNC[C@@H]1Cl, C11H14ClN3O

Frequencies (harmonic, cm-1): 22, 49, 57, 71, 113, 144, 156, 185, 191, 244, 264, 300, 324, 348, 397, 418, 489, 547, 581, 604, 613, 656, 676, 723, 749, 771, 792, 827, 830, 888, 897, 905, 922, 942, 954, 996, 1008, 1021, 1024, 1053, 1064, 1085, 1104, 1109, 1125, 1182, 1191, 1227, 1240, 1267, 1283, 1293, 1315, 1320, 1334, 1342, 1348, 1352, 1366, 1385, 1403, 1443, 1467, 1480, 1498, 1507, 1514, 1568, 1690, 1771, 3021, 3029, 3053, 3095, 3101, 3111, 3112, 3143, 3160, 3239, 3267, 3275, 3304, 3522
Zero-point energy: 153.6 kcal/mol
Entropy at 298.15 K (vibrations below 60 cm^-1 counted as 60): 508.2 J/(mol K)
Rotational constants (GHz): 0.819, 0.320, 0.299

### C=C[C@@H]1[C@@H](Cl)CNC[C@H]1C(=O)n1ccnc1, C11H14ClN3O

Frequencies (harmonic, cm-1): 19, 48, 51, 71, 112, 135, 165, 168, 206, 230, 262, 302, 324, 342, 380, 426, 453, 480, 537, 579, 611, 655, 667, 746, 760, 770, 775, 820, 849, 891, 898, 905, 907, 952, 980, 1003, 1011, 1012, 1039, 1059, 1074, 1088, 1102, 1126, 1145, 1170, 1183, 1200, 1236, 1268, 1284, 1291, 1306, 1325, 1338, 1343, 1351, 1362, 1375, 1384, 1397, 1442, 1466, 1488, 1498, 1500, 1514, 1567, 1694, 1774, 3045, 3047, 3054, 3061, 3073, 3108, 3116, 3130, 3149, 3242, 3268, 3280, 3305, 3523
Zero-point energy: 153.4 kcal/mol
Entropy at 298.15 K (vibrations below 60 cm^-1 counted as 60): 511.4 J/(mol K)
Rotational constants (GHz): 0.904, 0.291, 0.256